# Geometry, calculated (gas phase, Å, at the energy minimum)

## C=C(/C=C/CO)c1cccs1, C9H10OS

21
C9H10OS
C -1.144 1.450 2.857
H 1.209 -0.040 -2.226
H -1.769 2.061 3.489
C 0.686 0.957 -0.382
C 1.347 2.078 -0.722
C -0.659 0.230 3.229
C -0.211 -1.216 -1.247
H -1.020 2.731 1.051
C -0.738 1.814 1.545
C 0.588 -0.145 -1.342
H -1.275 -2.370 -2.692
H -0.852 -1.356 -0.385
C 0.044 0.865 0.940
H 1.451 2.899 -0.029
H 0.902 -3.502 -1.343
C -0.265 -2.278 -2.295
H 1.789 2.179 -1.703
O 0.045 -3.563 -1.769
H -0.811 -0.292 4.158
S 0.282 -0.482 1.991
H 0.401 -2.022 -3.125

Rotational constants (GHz): 1.542, 0.589, 0.466

## c1cnc(NC[C@H]2CCSCN2)nn1, C8H13N5S

27
C8H13N5S
C -0.642 -1.318 0.393
H 1.284 0.087 -1.009
N 1.273 0.056 1.929
H -1.349 -2.146 0.438
C 1.764 1.447 3.676
C 0.270 0.451 -1.184
H 0.376 -2.197 -1.841
H 0.066 1.220 -0.435
H 0.358 -1.713 0.564
N 2.176 0.671 2.683
H 2.532 1.930 4.261
H -1.897 -0.233 1.731
C 0.173 1.075 -2.569
H -1.695 -0.951 -3.459
H -0.820 1.501 -2.732
N -0.944 -0.387 1.457
H -0.582 -2.213 -4.001
N -0.516 1.018 3.213
C -0.694 -1.363 -3.332
C -0.716 -0.701 -1.001
H -1.732 -0.315 -1.150
N -0.545 -1.789 -1.961
C -0.025 0.244 2.220
H 0.902 1.874 -2.687
C 0.403 1.619 3.937
S 0.518 -0.119 -3.885
H 0.062 2.253 4.746

Rotational constants (GHz): 1.560, 0.283, 0.261

## O=C[C@H]1CCCN[C@H]2C[C@H](C(F)(F)F)[C@@H](CCO)C[C@@H]12, C14H22F3NO2

42
C14H22F3NO2
F -1.190 -2.948 2.570
H 0.774 1.007 -2.619
H -2.742 -1.452 0.038
C -1.711 0.421 -0.191
C 0.687 0.347 0.560
H -1.354 3.018 -0.298
H -2.282 -0.691 1.553
C -1.315 1.278 -2.483
H -1.554 0.925 -3.486
H 1.541 2.482 -1.038
C -1.944 -0.899 0.535
C 0.457 -0.976 1.295
H -0.919 1.327 1.538
C -0.371 2.589 -0.056
H 1.470 0.903 1.080
N -1.420 0.127 -1.590
H -2.626 1.030 -0.099
C -0.984 -3.075 1.251
H 0.408 4.547 0.624
C 0.509 2.714 -1.307
H -0.372 -1.992 -0.434
C 0.095 1.853 -2.515
H 0.203 2.452 -3.420
C 1.778 -1.733 1.476
H 0.090 -0.731 2.296
H 1.769 -2.808 -0.404
H -2.049 2.060 -2.240
F -2.089 -3.640 0.739
H 0.506 3.767 -1.598
C 0.199 3.523 0.987
O 3.654 -2.892 0.450
C 2.447 -2.190 0.190
H 2.472 -1.075 2.004
H -2.147 -0.487 -1.935
H 2.738 -1.337 -0.420
H 1.037 0.146 -0.454
H 3.434 -3.670 0.966
C -0.671 -1.752 0.588
C -0.584 1.185 0.505
O 0.432 3.229 2.134
H 1.626 -2.602 2.117
F -0.003 -3.978 1.094

Rotational constants (GHz): 0.453, 0.223, 0.202